Calculated geometry of C#Cc1nc(NN)nc(C(F)F)c1C(=O)Nc1cnc(NN)s1, C11H10F2N8OS (isolated molecules, Å, at the energy minimum)

Rotational constants (GHz): 0.517, 0.116, 0.098

33
C#Cc1nc(NN)nc(C(F)F)c1C(=O)Nc1cnc(NN)s1
H 1.293 0.010 0.545
F -1.501 0.178 -4.431
N -0.169 3.368 -1.018
S -0.611 -3.015 1.289
C 0.352 2.230 0.965
H -1.029 -5.148 3.107
N -0.734 4.513 -2.931
N 0.694 -5.624 4.023
C -0.101 2.182 -0.397
H 1.065 2.314 3.117
C -0.461 0.982 -1.013
C -0.613 3.341 -2.273
C -0.891 1.099 -2.350
F -0.168 -0.972 -3.140
N -0.969 2.247 -2.981
H -0.942 4.478 -3.912
N 0.555 -0.665 0.436
H 0.638 5.608 -2.043
H -0.885 5.981 -1.636
C -0.517 -0.339 -0.324
C 0.385 -3.876 2.433
N -0.039 -5.088 2.939
C 0.643 -1.814 1.220
C 0.736 2.273 2.108
H 1.134 -4.853 4.517
N -0.294 5.735 -2.420
C 1.680 -2.158 2.024
H 2.584 -1.581 2.143
N 1.530 -3.338 2.725
C -1.248 -0.143 -3.152
O -1.478 -1.084 -0.456
H -2.096 -0.680 -2.737
H 1.453 -6.162 3.624